# Calculated bond strengths (gas phase, 298.15 K, ±0.5 kcal/mol)

## CC(=O)OCC(C)N

bond: radicals formed; bond dissociation enthalpy (kcal/mol)
- C-C: CC(=O)OC[CH]N + [CH3]; 81.1
- C-C: [CH2]OC(C)=O + C[CH]N; 83.5
- C-N: C[CH]COC(C)=O + [NH2]; 87.2
- C-O: CC([O])=O + [CH2]C(C)N; 90.4
- C-H: C[C](N)COC(C)=O + [H]; 91.6
- C-C: [CH3] + CC(N)CO[C]=O; 94.0
- C-H: [CH2]C(=O)OCC(C)N + [H]; 98.5
- C-H: CC(=O)O[CH]C(C)N + [H]; 98.8
- C-O: C[C]=O + CC(N)C[O]; 99.7
- N-H: CC(=O)OCC(C)[NH] + [H]; 101.2
- C-H: [CH2]C(N)COC(C)=O + [H]; 102.5

## CC(=O)OCC(N)CO

- C-C: CC(=O)OC[CH]N + [CH2]O; 79.7
- C-C: [CH2]OC(C)=O + N[CH]CO; 84.7
- C-N: CC(=O)OC[CH]CO + [NH2]; 87.3
- C-H: CC(=O)OC[C](N)CO + [H]; 89.2
- C-O: CC([O])=O + [CH2]C(N)CO; 89.6
- C-H: CC(=O)OCC(N)[CH]O + [H]; 94.2
- C-C: [CH3] + NC(CO)CO[C]=O; 94.7
- C-O: [CH2]C(N)COC(C)=O + [OH]; 96.9
- C-H: [CH2]C(=O)OCC(N)CO + [H]; 98.6
- C-H: CC(=O)O[CH]C(N)CO + [H]; 98.9
- C-O: C[C]=O + NC(C[O])CO; 99.2
- N-H: CC(=O)OCC([NH])CO + [H]; 101.6
- O-H: CC(=O)OCC(N)C[O] + [H]; 107.1

## CC(C)(C)CC(N)CN

- C-C: CC(C)(C)C[CH]N + [CH2]N; 74.7
- C-C: [CH2]C(C)(C)C + N[CH]CN; 80.0
- C-C: C[C](C)C + [CH2]C(N)CN; 84.6
- C-C: [CH3] + C[C](C)CC(N)CN; 85.4
- C-N: CC(C)(C)C[CH]CN + [NH2]; 85.6
- C-N: [CH2]C(N)CC(C)(C)C + [NH2]; 87.0
- C-H: CC(C)(C)C[C](N)CN + [H]; 90.6
- C-H: CC(C)(C)CC(N)[CH]N + [H]; 92.3
- C-H: CC(C)(C)[CH]C(N)CN + [H]; 98.7
- N-H: CC(C)(C)CC([NH])CN + [H]; 100.6
- N-H: CC(C)(C)CC(N)C[NH] + [H]; 100.7
- C-H: [CH2]C(C)(C)CC(N)CN + [H]; 101.6